Isomers (calculated, isolated molecules, 298.15 K)

C7H14ClN (±0.008 eV)

| isomer | relative enthalpy (eV) |
| --- | --- |
| N[C@@H]1CC[C@H](CCl)CC1 | 0.026 |
| N[C@@H]1CC[C@@H](CCl)CC1 | 0.000 |

C7H7N3S (±0.02 eV)

| isomer | relative enthalpy (eV) |
| --- | --- |
| [N-]=[N+]=Nc1cccc(CS)c1 | 2.272 |
| CSc1ccnc(CC#N)n1 | 0.858 |
| Nc1nc2ccc(S)cc2[nH]1 | 0.000 |

C8H15NO2 (±0.009 eV)

| isomer | relative enthalpy (eV) |
| --- | --- |
| CCO[C@H]1CC[C@H]1NC(C)=O | 0.035 |
| CCO[C@H]1CC[C@@H]1NC(C)=O | 0.000 |

C4H9NO2S (±0.008 eV)

| isomer | relative enthalpy (eV) |
| --- | --- |
| C[C@H]1C[N@@]1S(C)(=O)=O | 0.095 |
| C[C@H]1C[N@]1S(C)(=O)=O | 0.000 |

C8H10N2OS (±0.02 eV)

| isomer | relative enthalpy (eV) |
| --- | --- |
| C#CCc1nsnc1COCC | 2.757 |
| CC(=O)N[N@]1C[C@@H]1c1cccs1 | 2.355 |
| ONC(=S)NCc1ccccc1 | 1.768 |
| O=C(NC1CCC1)c1cnsc1 | 1.045 |
| Cc1ccc(NC(=O)NS)cc1 | 0.000 |

C3H5N3O (±0.014 eV)

| isomer | relative enthalpy (eV) |
| --- | --- |
| NNc1cnoc1 | 1.851 |
| CNc1cnon1 | 1.574 |
| CCc1nnno1 | 0.966 |
| ONc1ncc[nH]1 | 0.705 |
| COc1nnc[nH]1 | 0.000 |

C12H14O3 (±0.011 eV)

| isomer | relative enthalpy (eV) |
| --- | --- |
| COc1ccc([C@H]2C[C@H]2OC(C)=O)cc1 | 0.007 |
| COc1ccc([C@H]2C[C@@H]2OC(C)=O)cc1 | 0.000 |

C16H20ClN5O (±0.014 eV)

| isomer | relative enthalpy (eV) |
| --- | --- |
| COc1nc(CN)c([C@H](N)[C@H](C)c2ccccc2N)n1C#CCl | 0.008 |
| COc1nc(CN)c([C@H](N)[C@@H](C)c2ccccc2N)n1C#CCl | 0.000 |